Computed vibrations (isolated molecules, harmonic)

C#C[C@@H](C(C)C)[P@](C)c1cc(O)n(C#C)c1, C13H16NOP

Vibrational wavenumbers, cm⁻¹: 21, 34, 54, 77, 99, 109, 140, 144, 161, 172, 195, 222, 224, 238, 243, 267, 303, 337, 370, 384, 394, 410, 423, 428, 485, 523, 524, 544, 619, 622, 640, 648, 648, 699, 716, 726, 738, 788, 793, 857, 895, 912, 932, 942, 951, 977, 1021, 1102, 1112, 1156, 1165, 1193, 1194, 1216, 1267, 1282, 1318, 1324, 1356, 1357, 1369, 1405, 1423, 1460, 1467, 1472, 1491, 1496, 1508, 1516, 1548, 1664, 2154, 2208, 3002, 3027, 3028, 3036, 3038, 3098, 3104, 3123, 3124, 3129, 3135, 3275, 3278, 3458, 3466, 3774
Zero-point energy: 669.7 kJ/mol
Entropy at 298.15 K (vibrations below 60 cm^-1 counted as 60): 573.5 J/(mol K)
Rotational constants (GHz): 0.715, 0.301, 0.282

C#C[C@@H]([C@@H](C)CCN)N(C)c1ccn[nH]1, C11H18N4

Vibrational wavenumbers, cm⁻¹: 11, 50, 58, 65, 99, 132, 139, 154, 196, 226, 235, 252, 263, 284, 294, 321, 379, 402, 417, 482, 493, 528, 585, 612, 644, 648, 662, 682, 739, 789, 799, 862, 880, 887, 907, 929, 956, 982, 996, 1028, 1043, 1058, 1065, 1114, 1121, 1130, 1158, 1165, 1184, 1202, 1212, 1250, 1276, 1300, 1309, 1326, 1353, 1362, 1379, 1389, 1405, 1410, 1430, 1447, 1459, 1489, 1494, 1502, 1509, 1518, 1522, 1534, 1608, 1660, 2160, 2992, 2998, 3021, 3026, 3029, 3062, 3075, 3086, 3090, 3105, 3130, 3140, 3250, 3276, 3459, 3500, 3588, 3678
Zero-point energy: 748.3 kJ/mol
Entropy at 298.15 K (vibrations below 60 cm^-1 counted as 60): 532.1 J/(mol K)
Rotational constants (GHz): 0.823, 0.427, 0.368

C#C[C@@H]([C@@H](C)c1nnc(OC(F)(F)F)nc1Br)S(=O)(=O)CB(O)O, C10H10BBrF3N3O5S

Vibrational wavenumbers, cm⁻¹: 17, 20, 24, 35, 45, 62, 65, 76, 89, 105, 111, 128, 155, 163, 179, 191, 201, 222, 247, 267, 306, 313, 325, 344, 358, 403, 413, 427, 450, 457, 461, 480, 507, 533, 536, 556, 600, 618, 626, 660, 664, 677, 690, 696, 735, 740, 773, 791, 813, 817, 826, 859, 879, 919, 994, 1000, 1034, 1059, 1096, 1102, 1108, 1110, 1114, 1155, 1164, 1187, 1196, 1227, 1268, 1280, 1285, 1315, 1326, 1356, 1364, 1373, 1402, 1421, 1422, 1437, 1476, 1500, 1508, 1549, 1576, 2178, 3046, 3059, 3083, 3098, 3123, 3154, 3158, 3456, 3729, 3850
Zero-point energy: 580.1 kJ/mol
Entropy at 298.15 K (vibrations below 60 cm^-1 counted as 60): 696.5 J/(mol K)
Rotational constants (GHz): 0.295, 0.085, 0.073

C#C[C@@H]([C@H](C)c1nnc(OC(F)(F)F)nc1Br)S(=O)(=O)CB(O)O, C10H10BBrF3N3O5S

Vibrational wavenumbers, cm⁻¹: 14, 16, 24, 35, 50, 60, 68, 74, 91, 93, 112, 124, 125, 172, 190, 203, 218, 246, 256, 272, 298, 311, 320, 343, 357, 382, 418, 433, 448, 449, 463, 473, 496, 527, 538, 561, 606, 623, 633, 650, 662, 676, 688, 710, 728, 736, 766, 778, 805, 813, 823, 857, 900, 917, 984, 1025, 1034, 1048, 1092, 1101, 1103, 1109, 1115, 1137, 1164, 1187, 1220, 1238, 1260, 1272, 1292, 1305, 1330, 1354, 1366, 1371, 1410, 1412, 1423, 1436, 1477, 1503, 1507, 1546, 1577, 2179, 3047, 3059, 3065, 3098, 3127, 3146, 3149, 3457, 3737, 3849
Zero-point energy: 579.8 kJ/mol
Entropy at 298.15 K (vibrations below 60 cm^-1 counted as 60): 695.0 J/(mol K)
Rotational constants (GHz): 0.260, 0.114, 0.100